Bond lengths and angles, computed (gas phase, atoms numbered as in the SMILES, hydrogens last):

CC(=O)NC[Si](C)(C)[C@@H]1C[C@@H]2C[C@H](O)CC[C@H]2Cc2cnoc21:

bond: length (Å)
C1-C2: 1.508
C2=O3: 1.226
C2-N4: 1.346
N4-C5: 1.457
C5-Si6: 1.903
Si6-C7: 1.870
Si6-C8: 1.863
Si6-C9: 1.897
C9-C10: 1.540
C10-C11: 1.537
C11-C12: 1.534
C12-C13: 1.517
C13-O14: 1.422
C13-C15: 1.510
C15-C16: 1.520
C16-C17: 1.532
C17-C18: 1.534
C18-C19: 1.491
C19:C20: 1.418
C20:N21: 1.309
N21:O22: 1.396
O22:C23: 1.351
C23-C9: 1.484
C17-C11: 1.541
C23:C19: 1.358

angle: value (degrees)
C1-C2-O3: 122.1
C1-C2-N4: 116.4
O3-C2-N4: 121.6
C2-N4-C5: 121.6
N4-C5-Si6: 115.8
C5-Si6-C7: 107.6
C5-Si6-C8: 111.5
C5-Si6-C9: 109.6
C7-Si6-C8: 109.2
C7-Si6-C9: 109.9
C8-Si6-C9: 109.0
Si6-C9-C10: 111.6
Si6-C9-C23: 114.4
C10-C9-C23: 110.1

CC(=O)NC[Si](C)(C)[C@@H]1C[C@H]2C[C@@H](O)CC[C@H]2Cc2cnoc21:

bond: length (Å)
C1-C2: 1.509
C2=O3: 1.223
C2-N4: 1.352
N4-C5: 1.456
C5-Si6: 1.889
Si6-C7: 1.866
Si6-C8: 1.863
Si6-C9: 1.908
C9-C10: 1.546
C10-C11: 1.540
C11-C12: 1.536
C12-C13: 1.519
C13-O14: 1.420
C13-C15: 1.518
C15-C16: 1.524
C16-C17: 1.532
C17-C18: 1.547
C18-C19: 1.494
C19:C20: 1.419
C20:N21: 1.309
N21:O22: 1.402
O22:C23: 1.350
C23-C9: 1.480
C17-C11: 1.548
C23:C19: 1.360

angle: value (degrees)
C1-C2-O3: 122.1
C1-C2-N4: 115.5
O3-C2-N4: 122.4
C2-N4-C5: 121.4
N4-C5-Si6: 113.8
C5-Si6-C7: 109.3
C5-Si6-C8: 109.6
C5-Si6-C9: 109.2
C7-Si6-C8: 112.0
C7-Si6-C9: 108.1
C8-Si6-C9: 108.7
Si6-C9-C10: 110.9
Si6-C9-C23: 110.2
C10-C9-C23: 112.9

CC(=O)NC[Si](C)(C)c1cccc2ccnnc12:

bond: length (Å)
C1-C2: 1.510
C2=O3: 1.222
C2-N4: 1.353
N4-C5: 1.447
C5-Si6: 1.882
Si6-C7: 1.868
Si6-C8: 1.862
Si6-C9: 1.892
C9:C10: 1.377
C10:C11: 1.420
C11:C12: 1.367
C12:C13: 1.417
C13:C14: 1.402
C14:C15: 1.372
C15:N16: 1.355
N16:N17: 1.303
N17:C18: 1.362
C18:C9: 1.429
C18:C13: 1.415

angle: value (degrees)
C1-C2-O3: 122.0
C1-C2-N4: 115.0
O3-C2-N4: 123.0
C2-N4-C5: 121.9
N4-C5-Si6: 114.4
C5-Si6-C7: 106.6
C5-Si6-C8: 110.5
C5-Si6-C9: 112.6
C7-Si6-C8: 110.4
C7-Si6-C9: 106.9
C8-Si6-C9: 109.7
Si6-C9-C10: 121.7
Si6-C9-C18: 121.7
C10-C9-C18: 116.6

CC(=O)NC[Si](C)(C)c1ncc(OC(F)(F)F)nn1:

bond: length (Å)
C1-C2: 1.509
C2=O3: 1.222
C2-N4: 1.355
N4-C5: 1.455
C5-Si6: 1.877
Si6-C7: 1.860
Si6-C8: 1.857
Si6-C9: 1.903
C9:N10: 1.364
N10:C11: 1.310
C11:C12: 1.404
C12-O13: 1.365
O13-C14: 1.370
C14-F15: 1.321
C14-F16: 1.319
C14-F17: 1.321
C12:N18: 1.304
N18:N19: 1.347
N19:C9: 1.330

angle: value (degrees)
C1-C2-O3: 121.9
C1-C2-N4: 115.4
O3-C2-N4: 122.6
C2-N4-C5: 121.5
N4-C5-Si6: 111.4
C5-Si6-C7: 112.1
C5-Si6-C8: 111.0
C5-Si6-C9: 106.3
C7-Si6-C8: 112.5
C7-Si6-C9: 107.2
C8-Si6-C9: 107.4
Si6-C9-N10: 117.4
Si6-C9-N19: 118.5
N10-C9-N19: 124.1

CC(=O)NC[Si@@](C)(C/N=N/[C@@H]1CCOCN1)c1cnco1:

bond: length (Å)
C1-C2: 1.503
C2=O3: 1.230
C2-N4: 1.345
N4-C5: 1.455
C5-Si6: 1.901
Si6-C7: 1.855
Si6-C8: 1.905
C8-N9: 1.455
N9=N10: 1.241
N10-C11: 1.467
C11-C12: 1.519
C12-C13: 1.520
C13-O14: 1.420
O14-C15: 1.401
C15-N16: 1.453
Si6-C17: 1.882
C17:C18: 1.359
C18:N19: 1.392
N19:C20: 1.289
C20:O21: 1.347
N16-C11: 1.452
O21:C17: 1.390

angle: value (degrees)
C1-C2-O3: 122.0
C1-C2-N4: 116.9
O3-C2-N4: 121.0
C2-N4-C5: 119.1
N4-C5-Si6: 116.6
C5-Si6-C7: 118.4
C5-Si6-C8: 111.5
C5-Si6-C17: 101.5
C7-Si6-C8: 114.9
C7-Si6-C17: 104.8
C8-Si6-C17: 103.3
Si6-C8-N9: 108.8
C8-N9-N10: 113.5
N9-N10-C11: 113.0

CC(=O)NC[Si@@](C)(C/N=N/[C@H]1CCOCN1)c1cnco1:

bond: length (Å)
C1-C2: 1.502
C2=O3: 1.230
C2-N4: 1.344
N4-C5: 1.454
C5-Si6: 1.896
Si6-C7: 1.858
Si6-C8: 1.908
C8-N9: 1.455
N9=N10: 1.242
N10-C11: 1.467
C11-C12: 1.527
C12-C13: 1.520
C13-O14: 1.418
O14-C15: 1.415
C15-N16: 1.442
Si6-C17: 1.881
C17:C18: 1.360
C18:N19: 1.390
N19:C20: 1.289
C20:O21: 1.346
N16-C11: 1.458
O21:C17: 1.389

angle: value (degrees)
C1-C2-O3: 121.9
C1-C2-N4: 117.3
O3-C2-N4: 120.8
C2-N4-C5: 119.0
N4-C5-Si6: 116.2
C5-Si6-C7: 121.0
C5-Si6-C8: 111.0
C5-Si6-C17: 100.0
C7-Si6-C8: 113.9
C7-Si6-C17: 102.6
C8-Si6-C17: 105.6
Si6-C8-N9: 109.5
C8-N9-N10: 113.6
N9-N10-C11: 112.8